Conformers, calculated (gas phase, atoms numbered as in the SMILES, hydrogens last, ±0.1 kcal/mol):

O=C(C1CCCC1)[C@]1(CN[C@H]2CCS2)COC[C@H]1O

conformer: shape | relative energy (kcal/mol)
- 1: O1-C2-C3-C4 60°; O1-C2-C8-C9 -7°; C2-C8-C9-N10 172°; C8-C9-N10-C11 -178°; C9-N10-C11-C12 -173°; hydrogen bond O19-H···N10 1.97 Å | 0.00
- 2: O1-C2-C3-C4 -92°; O1-C2-C8-C9 -83°; C2-C8-C9-N10 74°; C8-C9-N10-C11 -177°; C9-N10-C11-C12 -176°; hydrogen bond O19-H···N10 2.17 Å | 2.26
- 3: O1-C2-C3-C4 -75°; O1-C2-C8-C9 -115°; C2-C8-C9-N10 63°; C8-C9-N10-C11 -91°; C9-N10-C11-C12 -170° | 2.46
- 4: O1-C2-C3-C4 -43°; O1-C2-C8-C9 -4°; C2-C8-C9-N10 171°; C8-C9-N10-C11 178°; C9-N10-C11-C12 83°; hydrogen bond O19-H···N10 1.89 Å | 3.28
- 5: O1-C2-C3-C4 32°; O1-C2-C8-C9 -91°; C2-C8-C9-N10 -64°; C8-C9-N10-C11 -170°; C9-N10-C11-C12 -175° | 3.29

O=C(C1CCCC1)[C@]1(CN[C@H]2CCS2)COC[C@@H]1O

- 1: O1-C2-C3-C4 -79°; O1-C2-C8-C9 -114°; C2-C8-C9-N10 41°; C8-C9-N10-C11 175°; C9-N10-C11-C12 -173°; hydrogen bond O19-H···O1 1.95 Å | 0.00
- 2: O1-C2-C3-C4 -89°; O1-C2-C8-C9 -94°; C2-C8-C9-N10 173°; C8-C9-N10-C11 177°; C9-N10-C11-C12 -172°; hydrogen bond N10-H···O16 2.17 Å; hydrogen bond O19-H···O1 2.03 Å | 0.07
- 3: O1-C2-C3-C4 -72°; O1-C2-C8-C9 121°; C2-C8-C9-N10 171°; C8-C9-N10-C11 -175°; C9-N10-C11-C12 -173° | 2.00
- 4: O1-C2-C3-C4 -78°; O1-C2-C8-C9 -120°; C2-C8-C9-N10 62°; C8-C9-N10-C11 -86°; C9-N10-C11-C12 -170°; hydrogen bond O19-H···O1 1.93 Å | 2.87
- 5: O1-C2-C3-C4 88°; O1-C2-C8-C9 -51°; C2-C8-C9-N10 -62°; C8-C9-N10-C11 -167°; C9-N10-C11-C12 -173°; hydrogen bond O19-H···O1 1.96 Å | 2.94

O=C(C1CCCC1)[C@]1(CN[C@@H]2CCS2)COC[C@H]1O

- 1: O1-C2-C3-C4 -99°; O1-C2-C8-C9 -163°; C2-C8-C9-N10 71°; C8-C9-N10-C11 -174°; C9-N10-C11-C12 171°; hydrogen bond O19-H···N10 1.96 Å | 0.00
- 2: O1-C2-C3-C4 45°; O1-C2-C8-C9 28°; C2-C8-C9-N10 84°; C8-C9-N10-C11 -71°; C9-N10-C11-C12 -67°; hydrogen bond O19-H···N10 1.99 Å | 0.74
- 3: O1-C2-C3-C4 -66°; O1-C2-C8-C9 -2°; C2-C8-C9-N10 -65°; C8-C9-N10-C11 -158°; C9-N10-C11-C12 69°; hydrogen bond N10-H···O1 2.24 Å | 1.04
- 4: O1-C2-C3-C4 30°; O1-C2-C8-C9 -88°; C2-C8-C9-N10 -63°; C8-C9-N10-C11 101°; C9-N10-C11-C12 180° | 1.52
- 5: O1-C2-C3-C4 -15°; O1-C2-C8-C9 -61°; C2-C8-C9-N10 101°; C8-C9-N10-C11 -80°; C9-N10-C11-C12 -62°; hydrogen bond O19-H···N10 1.95 Å | 2.61

C#CCc1cccc(-c2ccc(C)cc2)c1

- 1: C2-C3-C4-C5 -170°; C7-C8-C9-C10 -38° | 0.00
- 2: C2-C3-C4-C5 18°; C7-C8-C9-C10 141° | 0.18
- 3: C2-C3-C4-C5 -57°; C7-C8-C9-C10 141° | 0.43
- 4: C2-C3-C4-C5 103°; C7-C8-C9-C10 39° | 0.51
- 5: C2-C3-C4-C5 -84°; C7-C8-C9-C10 -142° | 0.63

C=Cc1cc2c(cn1)[C@](Br)(S(C)(=O)=O)[C@]2(C(N)=O)C(C)(C)C

- 1: C1-C2-C3-C4 -180°; C6-C9-S11-C12 175°; C9-C15-C16-N17 108°; C15-C16-N17-H31 -173°; C9-C15-C19-C20 60° | 0.00
- 2: C1-C2-C3-C4 -178°; C6-C9-S11-C12 70°; C9-C15-C16-N17 -67°; C15-C16-N17-H31 169°; C9-C15-C19-C20 66° | 0.27
- 3: C1-C2-C3-C4 -10°; C6-C9-S11-C12 175°; C9-C15-C16-N17 107°; C15-C16-N17-H31 -17°; C9-C15-C19-C20 60° | 0.67
- 4: C1-C2-C3-C4 -5°; C6-C9-S11-C12 69°; C9-C15-C16-N17 -67°; C15-C16-N17-H31 169°; C9-C15-C19-C20 -59° | 0.85

NC/C=C/[C@H](O)F

- 1: H8-N1-C2-C3 -173°; N1-C2-C3-C4 -121°; C3-C4-C5-O6 -17°; C4-C5-O6-H15 -47° | 0.00
- 2: H8-N1-C2-C3 -60°; N1-C2-C3-C4 2°; C3-C4-C5-O6 -126°; C4-C5-O6-H15 177° | 0.03
- 3: H8-N1-C2-C3 176°; N1-C2-C3-C4 126°; C3-C4-C5-O6 -126°; C4-C5-O6-H15 177° | 0.22
- 4: H8-N1-C2-C3 63°; N1-C2-C3-C4 119°; C3-C4-C5-O6 121°; C4-C5-O6-H15 -45° | 0.25
- 5: H8-N1-C2-C3 59°; N1-C2-C3-C4 1°; C3-C4-C5-O6 -118°; C4-C5-O6-H15 -47° | 0.44